Bond dissociation enthalpies, calculated (gas phase, 298.15 K, machine-learned potential, ±2 kJ/mol)

**CC(=O)CC1C=CC1**

bond: radicals formed; bond dissociation enthalpy (kJ/mol)
C-C: [CH3] + O=[C]CC1C=CC1; 353
C-C: C[C]=O + [CH2]C1C=CC1; 348
C-C: [CH2]C(C)=O + [CH]1C=CC1; 316
C-H: [CH2]C(=O)CC1C=CC1 + [H]; 403
C-H: CC(=O)[CH]C1C=CC1 + [H]; 384
C-H: CC(=O)C[C]1C=CC1 + [H]; 375
C-H: CC(=O)CC1[C]=CC1 + [H]; 466
C-H: CC(=O)CC1C=[C]C1 + [H]; 466
C-H: CC(=O)CC1[CH]C=C1 + [H]; 380

**NC(=O)CC#CCC(F)(F)F**

C-N: [NH2] + O=[C]CC#CCC(F)(F)F; 426
C-C: N[C]=O + [CH2]C#CCC(F)(F)F; 323
C-C: [CH2]C(N)=O + [C]#CCC(F)(F)F; 516
C-C: [C]#CCC(N)=O + [CH2]C(F)(F)F; 528
C-C: [CH2]C#CCC(N)=O + F[C](F)F; 369
C-F: NC(=O)CC#CC[C](F)F + [F]; 534
N-H: [NH]C(=O)CC#CCC(F)(F)F + [H]; 481
C-H: NC(=O)[CH]C#CCC(F)(F)F + [H]; 363
C-H: NC(=O)CC#C[CH]C(F)(F)F + [H]; 383

**N#CCC(N)CC#N**

C-C: [C]#N + [CH2]C(N)CC#N; 505
C-C: [CH2]C#N + N#CC[CH]N; 319
C-N: N#CC[CH]CC#N + [NH2]; 375
C-H: N#C[CH]C(N)CC#N + [H]; 397
C-H: N#CC[C](N)CC#N + [H]; 386
N-H: N#CCC([NH])CC#N + [H]; 428

**O=[N+]([O-])c1cccc(Cc2ccccc2)n1**

C-C: O=[N+]([O-])c1ccc[c]n1 + [CH2]c1ccccc1; 375
C-C: [CH2]c1cccc([N+](=O)[O-])n1 + [c]1ccccc1; 387
C-H: O=[N+]([O-])c1[c]ccc(Cc2ccccc2)n1 + [H]; 484
C-H: O=[N+]([O-])c1c[c]cc(Cc2ccccc2)n1 + [H]; 472
C-H: O=[N+]([O-])c1cc[c]c(Cc2ccccc2)n1 + [H]; 477
C-H: O=[N+]([O-])c1cccc([CH]c2ccccc2)n1 + [H]; 340
C-H: O=[N+]([O-])c1cccc(Cc2[c]cccc2)n1 + [H]; 470
C-H: O=[N+]([O-])c1cccc(Cc2c[c]ccc2)n1 + [H]; 471
C-H: O=[N+]([O-])c1cccc(Cc2cc[c]cc2)n1 + [H]; 473
C-N: O=[N+][O-] + [c]1cccc(Cc2ccccc2)n1; 280